Computed positions (bohr), relaxed molecules. Atoms in the order of the SMILES, hydrogens last

C=C[C@H]1CCC[C@@H](OS(C)(=O)=O)C1:

atom,x (bohr),y (bohr),z (bohr)
C1,-0.161,5.622,-5.562
C2,0.705,4.860,-3.325
C3,1.011,2.157,-2.550
C4,3.778,1.536,-1.978
C5,4.090,-1.194,-1.111
C6,2.447,-1.748,1.194
C7,-0.280,-1.138,0.598
O8,-1.803,-1.490,2.881
S9,-3.498,-3.943,2.901
C10,-4.748,-3.581,5.948
O11,-1.917,-6.126,2.809
O12,-5.463,-3.690,1.077
C13,-0.641,1.568,-0.245
H14,-0.719,4.269,-6.993
H15,-0.334,7.601,-6.023
H16,1.248,6.262,-1.926
H17,0.388,0.962,-4.122
H18,4.923,1.900,-3.653
H19,4.452,2.812,-0.495
H20,3.558,-2.465,-2.652
H21,6.063,-1.587,-0.673
H22,3.044,-0.571,2.783
H23,2.601,-3.718,1.772
H24,-0.994,-2.420,-0.855
H25,-6.018,-5.170,6.232
H26,-5.775,-1.809,6.030
H27,-3.210,-3.628,7.302
H28,-2.628,1.902,-0.679
H29,-0.119,2.819,1.316

N[C@H]1C(=O)NC(=O)[C@@H]1c1ccc(Cl)cc1:

atom,x (bohr),y (bohr),z (bohr)
N1,4.450,-1.101,2.444
C2,3.247,0.682,0.758
C3,5.210,1.968,-0.900
O4,7.283,2.661,-0.266
N5,4.147,2.242,-3.264
C6,1.853,0.998,-3.561
O7,0.557,1.095,-5.422
C8,1.413,-0.517,-1.149
C9,-1.286,-0.671,-0.297
C10,-2.888,1.414,-0.451
C11,-5.346,1.291,0.460
C12,-6.205,-0.945,1.534
Cl13,-9.267,-1.113,2.667
C14,-4.648,-3.048,1.700
C15,-2.194,-2.897,0.778
H16,3.359,-1.430,3.975
H17,6.104,-0.357,3.057
H18,2.254,2.223,1.734
H19,4.993,3.188,-4.682
H20,2.125,-2.416,-1.545
H21,-2.239,3.146,-1.319
H22,-6.595,2.900,0.328
H23,-5.353,-4.775,2.528
H24,-0.973,-4.533,0.894

C=C[C@H]1C[C@@H]1CC#N:

atom,x (bohr),y (bohr),z (bohr)
C1,2.252,-3.808,-2.907
C2,0.166,-3.186,-1.641
C3,-0.017,-1.202,0.323
C4,1.998,0.768,0.664
C5,-0.502,1.495,-0.459
C6,-2.357,3.151,0.957
C7,-2.308,2.708,3.684
N8,-2.226,2.317,5.832
H9,4.047,-2.905,-2.533
H10,2.211,-5.254,-4.346
H11,-1.579,-4.177,-2.063
H12,-0.967,-1.775,2.043
H13,3.612,0.736,-0.581
H14,2.387,1.361,2.577
H15,-0.506,1.824,-2.476
H16,-1.935,5.140,0.632
H17,-4.279,2.812,0.293

C=CC/C=C\C(=O)OCB(O)O:

atom,x (bohr),y (bohr),z (bohr)
C1,-3.343,-3.093,-0.018
C2,-3.933,-1.144,-1.500
C3,-4.090,1.548,-0.607
C4,-2.573,3.291,-2.267
C5,-0.083,3.730,-2.230
C6,1.853,2.576,-0.581
O7,4.085,2.671,-1.060
O8,0.930,1.392,1.465
C9,2.852,0.171,2.985
B10,4.027,-2.204,1.592
O11,6.292,-3.072,2.429
O12,2.801,-3.450,-0.289
H13,-2.922,-2.820,1.967
H14,-3.292,-5.002,-0.739
H15,-4.348,-1.477,-3.480
H16,-3.465,1.658,1.345
H17,-6.061,2.153,-0.680
H18,-3.627,4.256,-3.737
H19,0.734,4.975,-3.627
H20,1.866,-0.384,4.704
H21,4.307,1.536,3.484
H22,6.823,-4.549,1.524
H23,1.166,-2.755,-0.678

C[Si](C)(C)/C=C\COC(F)(F)F:

atom,x (bohr),y (bohr),z (bohr)
C1,0.532,6.203,-0.537
Si2,-0.197,2.755,-0.564
C3,-2.415,1.988,2.071
C4,-1.642,1.893,-3.671
C5,2.893,1.071,-0.088
C6,3.310,-1.417,0.095
C7,1.316,-3.387,-0.171
O8,1.307,-4.838,2.142
C9,-0.430,-6.667,2.231
F10,-0.160,-8.365,0.374
F11,-2.793,-5.771,2.037
F12,-0.224,-7.855,4.415
H13,-1.177,7.329,-0.792
H14,1.394,6.767,1.249
H15,1.841,6.697,-2.052
H16,-2.899,-0.014,2.143
H17,-4.172,3.049,1.859
H18,-1.586,2.492,3.889
H19,-3.352,3.000,-3.990
H20,-0.340,2.277,-5.221
H21,-2.163,-0.099,-3.769
H22,4.560,2.259,0.106
H23,5.197,-2.147,0.439
H24,-0.545,-2.563,-0.456
H25,1.738,-4.663,-1.735

C=C[C@H](CN)OC/C=C/CC(=O)O:

atom,x (bohr),y (bohr),z (bohr)
C1,-4.191,0.758,6.189
C2,-3.237,1.617,4.024
C3,-0.468,1.938,3.532
C4,0.224,4.708,3.146
N5,2.891,5.181,2.680
O6,0.273,0.676,1.282
C7,0.301,-1.972,1.524
C8,0.948,-3.170,-0.947
C9,1.271,-1.918,-3.102
C10,1.925,-3.189,-5.536
C11,0.156,-2.496,-7.656
O12,-1.528,-0.976,-7.559
O13,0.710,-3.804,-9.778
H14,-6.204,0.614,6.488
H15,-2.969,0.189,7.728
H16,-4.480,2.167,2.489
H17,0.612,1.178,5.136
H18,-0.373,5.774,4.806
H19,-0.858,5.414,1.539
H20,3.480,4.044,1.260
H21,3.920,4.712,4.221
H22,-1.543,-2.664,2.167
H23,1.686,-2.535,2.963
H24,1.125,-5.213,-0.907
H25,1.051,0.112,-3.129
H26,3.821,-2.663,-6.168
H27,1.932,-5.241,-5.347
H28,-0.478,-3.241,-11.042